Bond dissociation enthalpies (calculated, isolated molecules, 298.15 K, some bonds left out, machine-learned potential, ±0.5 kcal/mol)

CN(C)CCCC=O:

bond,radicals formed,bond dissociation enthalpy (kcal/mol)
C-N,[CH3] (methyl radical) + C[N]CCCC=O,77.6
C-N,C[N]C + [CH2]CCC=O,80.0
C-C,[CH2]N(C)C + [CH2]CC=O,81.6
C-C,[CH2]CN(C)C + [CH2]C=O,83.2
C-C,[CH2]CCN(C)C + [CH]=O (formyl radical),84.5
C-H,[CH2]N(C)CCCC=O + [H] (hydrogen atom),92.4
C-H,CN(C)[CH]CCC=O + [H] (hydrogen atom),92.8
C-H,CN(C)C[CH]CC=O + [H] (hydrogen atom),99.1
C-H,CN(C)CC[CH]C=O + [H] (hydrogen atom),91.0
C-H,CN(C)CCC[C]=O + [H] (hydrogen atom),89.3

CN(C)CCCCN:

bond,radicals formed,bond dissociation enthalpy (kcal/mol)
C-N,[CH3] (methyl radical) + C[N]CCCCN,78.0
C-N,C[N]C + [CH2]CCCN,79.5
C-C,[CH2]N(C)C + [CH2]CCN,80.9
C-C,[CH2]CN(C)C + [CH2]CN,89.1
C-C,[CH2]CCN(C)C + [CH2]N,82.0
C-N,[CH2]CCCN(C)C + [NH2] (amino radical),85.6
C-H,[CH2]N(C)CCCCN + [H] (hydrogen atom),92.6
C-H,CN(C)[CH]CCCN + [H] (hydrogen atom),92.2
C-H,CN(C)C[CH]CCN + [H] (hydrogen atom),98.2
C-H,CN(C)CC[CH]CN + [H] (hydrogen atom),99.2
C-H,CN(C)CCC[CH]N + [H] (hydrogen atom),92.6
N-H,CN(C)CCCC[NH] + [H] (hydrogen atom),99.1

CN(C)CCCCO:

bond,radicals formed,bond dissociation enthalpy (kcal/mol)
C-N,[CH3] (methyl radical) + C[N]CCCCO,80.0
C-N,C[N]C + [CH2]CCCO,83.0
C-C,[CH2]N(C)C + [CH2]CCO,84.5
C-C,[CH2]CN(C)C + [CH2]CO,92.6
C-C,[CH2]CCN(C)C + [CH2]O,89.8
C-O,[CH2]CCCN(C)C + [OH] (hydroxyl radical),97.7
C-H,[CH2]N(C)CCCCO + [H] (hydrogen atom),94.7
C-H,CN(C)[CH]CCCO + [H] (hydrogen atom),95.6
C-H,CN(C)C[CH]CCO + [H] (hydrogen atom),97.6
C-H,CN(C)CC[CH]CO + [H] (hydrogen atom),98.6
C-H,CN(C)CCC[CH]O + [H] (hydrogen atom),92.6
O-H,CN(C)CCCC[O] + [H] (hydrogen atom),107.8

CN(C)CCCN(C)C:

bond,radicals formed,bond dissociation enthalpy (kcal/mol)
C-N,[CH3] (methyl radical) + C[N]CCCN(C)C,77.4
C-N,C[N]C + [CH2]CCN(C)C,79.2
C-C,[CH2]N(C)C + [CH2]CN(C)C,80.7
C-H,[CH2]N(C)CCCN(C)C + [H] (hydrogen atom),92.4
C-H,CN(C)[CH]CCN(C)C + [H] (hydrogen atom),92.2
C-H,CN(C)C[CH]CN(C)C + [H] (hydrogen atom),98.6

CN(C)CCCOO:

bond,radicals formed,bond dissociation enthalpy (kcal/mol)
C-N,[CH3] (methyl radical) + C[N]CCCOO,78.3
C-N,C[N]C + [CH2]CCOO,83.5
C-C,[CH2]N(C)C + [CH2]COO,86.1
C-O,[CH2]CCN(C)C + [O]O,74.6
O-O,CN(C)CCC[O] + [OH] (hydroxyl radical),47.8
C-H,[CH2]N(C)CCCOO + [H] (hydrogen atom),95.0
C-H,CN(C)[CH]CCOO + [H] (hydrogen atom),93.6
C-H,CN(C)C[CH]COO + [H] (hydrogen atom),99.3
O-H,CN(C)CCCO[O] + [H] (hydrogen atom),88.8

COC(=O)CCCCN:

bond,radicals formed,bond dissociation enthalpy (kcal/mol)
C-O,[CH3] (methyl radical) + NCCCCC([O])=O,87.1
C-O,C[O] (methoxy radical) + NCCCC[C]=O,100.2
C-C,CO[C]=O + [CH2]CCCN,94.2
C-C,[CH2]C(=O)OC + [CH2]CCN,86.0
C-C,[CH2]CC(=O)OC + [CH2]CN,89.5
C-C,[CH2]CCC(=O)OC + [CH2]N,82.3
C-N,[CH2]CCCC(=O)OC + [NH2] (amino radical),85.4
C-H,[CH2]OC(=O)CCCCN + [H] (hydrogen atom),99.1
C-H,COC(=O)[CH]CCCN + [H] (hydrogen atom),92.2
C-H,COC(=O)C[CH]CCN + [H] (hydrogen atom),99.3
C-H,COC(=O)CC[CH]CN + [H] (hydrogen atom),98.8
C-H,COC(=O)CCC[CH]N + [H] (hydrogen atom),91.9
N-H,COC(=O)CCCC[NH] + [H] (hydrogen atom),99.0

COC(=O)CCCCO:

bond,radicals formed,bond dissociation enthalpy (kcal/mol)
C-O,[CH3] (methyl radical) + [O]C(=O)CCCCO,86.8
C-O,C[O] (methoxy radical) + O=[C]CCCCO,99.7
C-C,CO[C]=O + [CH2]CCCO,94.2
C-C,[CH2]C(=O)OC + [CH2]CCO,86.2
C-C,[CH2]CC(=O)OC + [CH2]CO,89.6
C-C,[CH2]CCC(=O)OC + [CH2]O,86.8
C-O,[CH2]CCCC(=O)OC + [OH] (hydroxyl radical),94.1
C-H,[CH2]OC(=O)CCCCO + [H] (hydrogen atom),99.0
C-H,COC(=O)[CH]CCCO + [H] (hydrogen atom),90.6
C-H,COC(=O)C[CH]CCO + [H] (hydrogen atom),96.8
C-H,COC(=O)CC[CH]CO + [H] (hydrogen atom),96.7
C-H,COC(=O)CCC[CH]O + [H] (hydrogen atom),92.6
O-H,COC(=O)CCCC[O] + [H] (hydrogen atom),104.4

COC(=O)CCCSC:

bond,radicals formed,bond dissociation enthalpy (kcal/mol)
C-O,[CH3] (methyl radical) + CSCCCC([O])=O,88.3
C-O,C[O] (methoxy radical) + CSCCC[C]=O,101.2
C-C,CO[C]=O + [CH2]CCSC,95.1
C-C,[CH2]C(=O)OC + [CH2]CSC,86.3
C-C,[CH2]CC(=O)OC + [CH2]SC,82.9
C-S,[CH2]CCC(=O)OC + C[S],74.3
C-S,COC(=O)CCC[S] + [CH3] (methyl radical),73.7
C-H,[CH2]OC(=O)CCCSC + [H] (hydrogen atom),99.5
C-H,COC(=O)[CH]CCSC + [H] (hydrogen atom),94.4
C-H,COC(=O)C[CH]CSC + [H] (hydrogen atom),98.5
C-H,COC(=O)CC[CH]SC + [H] (hydrogen atom),93.3
C-H,[CH2]SCCCC(=O)OC + [H] (hydrogen atom),93.7